**Reaction energies (calculated, gas phase, 298.15 K, ±1.8 to 4 kJ/mol)**

{"reaction": "CS(=O)(=O)c1cnc([N+](=O)[O-])nc1 + 3 hydrogen ([H][H]) → CS(=O)(=O)c1cnc(N)nc1 + 2 water (O)", "type": "reduction of the nitro group with hydrogen", "heat_of_reaction_kj_per_mol": -547.5}
{"reaction": "CS(=O)(=O)c1cnc([N+](=O)[O-])nc1 + nitric acid (O[N+](=O)[O-]) → CS(=O)(=O)c1cnc([N+](=O)[O-])nc1[N+](=O)[O-] + water (O)", "type": "nitration of the aromatic ring with nitric acid", "heat_of_reaction_kj_per_mol": -80.3}
{"reaction": "CS(=O)(=O)c1cnc([N+](=O)[O-])nc1 + chlorine (ClCl) → CS(=O)(=O)c1cnc([N+](=O)[O-])nc1Cl + hydrogen chloride (Cl)", "type": "chlorination of the aromatic ring", "heat_of_reaction_kj_per_mol": -109.6}
{"reaction": "CS(=O)(=O)c1cnc([N+](=O)[O-])nc1 + chlorine (ClCl) → O=[N+]([O-])c1ncc(S(=O)(=O)CCl)cn1 + hydrogen chloride (Cl)", "type": "chlorination of a saturated carbon", "heat_of_reaction_kj_per_mol": -94.3}
{"reaction": "COC(=O)C(NC(=O)c1ccccc1)C(N)=O + methane (C) → CC(NC(=O)c1ccccc1)C(N)=O + methyl formate (COC=O)", "type": "exchange of groups with methane", "heat_of_reaction_kj_per_mol": 31.4}
{"reaction": "COC(=O)C(NC(=O)c1ccccc1)C(N)=O + water (O) → COC(=O)C(N)C(N)=O + benzoic acid (O=C(O)c1ccccc1)", "type": "hydrolysis of the C(=O)-N bond", "heat_of_reaction_kj_per_mol": 26.5}
{"reaction": "COC(=O)C(NC(=O)c1ccccc1)C(N)=O + chlorine (ClCl) → COC(=O)C(Cl)(NC(=O)c1ccccc1)C(N)=O + hydrogen chloride (Cl)", "type": "chlorination of a saturated carbon", "heat_of_reaction_kj_per_mol": -93.8}
{"reaction": "COC(=O)C(NC(=O)c1ccccc1)C(N)=O + chlorine (ClCl) → COC(=O)C(NC(=O)c1cccc(Cl)c1)C(N)=O + hydrogen chloride (Cl)", "type": "chlorination of the aromatic ring", "heat_of_reaction_kj_per_mol": -120.3}
{"reaction": "COOC(C)CCOC(C)=O + hydrogen ([H][H]) → CC(=O)OCCC(C)O + methanol (CO)", "type": "reduction of the peroxide with hydrogen", "heat_of_reaction_kj_per_mol": -292.3}
{"reaction": "COOC(C)CCOC(C)=O + water (O) → acetic acid (CC(=O)O) + COOC(C)CCO", "type": "hydrolysis of the C(=O)-O bond", "heat_of_reaction_kj_per_mol": 15.7}
{"reaction": "COOC(C)CCOC(C)=O + chlorine (ClCl) → COOC(C)(Cl)CCOC(C)=O + hydrogen chloride (Cl)", "type": "chlorination of a saturated carbon", "heat_of_reaction_kj_per_mol": -138.8}
{"reaction": "COOC(C)CCOC(C)=O + chlorine (ClCl) → COOC(CCl)CCOC(C)=O + hydrogen chloride (Cl)", "type": "chlorination of a saturated carbon", "heat_of_reaction_kj_per_mol": -116.9}
{"reaction": "CC(=O)NCCCCOC(C)=O + methane (C) → ethane (CC) + CC(=O)NCCCCOC=O", "type": "exchange of groups with methane", "heat_of_reaction_kj_per_mol": 50.8}
{"reaction": "CC(=O)NCCCCOC(C)=O + chlorine (ClCl) → CC(=O)NCC(Cl)CCOC(C)=O + hydrogen chloride (Cl)", "type": "chlorination of a saturated carbon", "heat_of_reaction_kj_per_mol": -129.4}
{"reaction": "CC(=O)NCCCCOC(C)=O + methane (C) → CCCCOC(C)=O + N-methylacetamide (CNC(C)=O)", "type": "exchange of groups with methane", "heat_of_reaction_kj_per_mol": 29.0}
{"reaction": "CC(=O)NCCCCOC(C)=O + chlorine (ClCl) → CC(=O)NCCC(Cl)COC(C)=O + hydrogen chloride (Cl)", "type": "chlorination of a saturated carbon", "heat_of_reaction_kj_per_mol": -125.1}
{"reaction": "c1cc2c(c(CNc3ccno3)c1)CNCC2 + chlorine (ClCl) → Clc1ccc(CNc2ccno2)c2c1CCNC2 + hydrogen chloride (Cl)", "type": "chlorination of the aromatic ring", "heat_of_reaction_kj_per_mol": -124.8}
{"reaction": "c1cc2c(c(CNc3ccno3)c1)CNCC2 + methane (C) → CNc1ccno1 + Cc1cccc2c1CNCC2", "type": "exchange of groups with methane", "heat_of_reaction_kj_per_mol": 16.6}
{"reaction": "c1cc2c(c(CNc3ccno3)c1)CNCC2 + chlorine (ClCl) → ClC1NCCc2cccc(CNc3ccno3)c21 + hydrogen chloride (Cl)", "type": "chlorination of a saturated carbon", "heat_of_reaction_kj_per_mol": -129.9}
{"reaction": "c1cc2c(c(CNc3ccno3)c1)CNCC2 + nitric acid (O[N+](=O)[O-]) → O=[N+]([O-])c1ccc(CNc2ccno2)c2c1CCNC2 + water (O)", "type": "nitration of the aromatic ring with nitric acid", "heat_of_reaction_kj_per_mol": -114.1}
{"reaction": "CCC1CC(O)C(=O)O1 + methane (C) → ethane (CC) + CC1CC(O)C(=O)O1", "type": "exchange of groups with methane", "heat_of_reaction_kj_per_mol": 11.9}
{"reaction": "CCC1CC(O)C(=O)O1 → CCC1CC(=O)C(=O)O1 + hydrogen ([H][H])", "type": "loss of hydrogen from the alcohol", "heat_of_reaction_kj_per_mol": 97.2}
{"reaction": "CCC1CC(O)C(=O)O1 + chlorine (ClCl) → CC(Cl)C1CC(O)C(=O)O1 + hydrogen chloride (Cl)", "type": "chlorination of a saturated carbon", "heat_of_reaction_kj_per_mol": -125.8}
{"reaction": "CCC1CC(O)C(=O)O1 + chlorine (ClCl) → O=C1OC(CCCl)CC1O + hydrogen chloride (Cl)", "type": "chlorination of a saturated carbon", "heat_of_reaction_kj_per_mol": -115.0}
{"reaction": "CCC1(S(=O)(=O)NP(C)COC)CCCO1 + methane (C) → ethane (CC) + COCP(C)NS(=O)(=O)C1(C)CCCO1", "type": "exchange of groups with methane", "heat_of_reaction_kj_per_mol": 12.3}
{"reaction": "CCC1(S(=O)(=O)NP(C)COC)CCCO1 + chlorine (ClCl) → CCC1(S(=O)(=O)NP(C)COC)OCCC1Cl + hydrogen chloride (Cl)", "type": "chlorination of a saturated carbon", "heat_of_reaction_kj_per_mol": -101.1}
{"reaction": "CCC1(S(=O)(=O)NP(C)COC)CCCO1 + chlorine (ClCl) → COCP(C)NS(=O)(=O)C1(CCCl)CCCO1 + hydrogen chloride (Cl)", "type": "chlorination of a saturated carbon", "heat_of_reaction_kj_per_mol": -108.5}
{"reaction": "CN(C)C1CCCC(CO)N1 + methane (C) → CC1CCCC(N(C)C)N1 + methanol (CO)", "type": "exchange of groups with methane", "heat_of_reaction_kj_per_mol": 28.2}
{"reaction": "CN(C)C1CCCC(CO)N1 + chlorine (ClCl) → CN(C)C1(Cl)CCCC(CO)N1 + hydrogen chloride (Cl)", "type": "chlorination of a saturated carbon", "heat_of_reaction_kj_per_mol": -150.4}
{"reaction": "CN(C)C1CCCC(CO)N1 → C=C1CCCC(N(C)C)N1 + water (O)", "type": "loss of water", "heat_of_reaction_kj_per_mol": 20.2}
{"reaction": "CN(C)C1CCCC(CO)N1 + chlorine (ClCl) → CN(C)C1CCCC(Cl)(CO)N1 + hydrogen chloride (Cl)", "type": "chlorination of a saturated carbon", "heat_of_reaction_kj_per_mol": -163.6}
{"reaction": "Fc1ccc([SiH2]CS)cc1 + nitric acid (O[N+](=O)[O-]) → O=[N+]([O-])c1cc(F)ccc1[SiH2]CS + water (O)", "type": "nitration of the aromatic ring with nitric acid", "heat_of_reaction_kj_per_mol": -128.9}
{"reaction": "Fc1ccc([SiH2]CS)cc1 + chlorine (ClCl) → Fc1ccc([SiH2]C(S)Cl)cc1 + hydrogen chloride (Cl)", "type": "chlorination of a saturated carbon", "heat_of_reaction_kj_per_mol": -114.9}
{"reaction": "Fc1ccc([SiH2]CS)cc1 + nitric acid (O[N+](=O)[O-]) → O=[N+]([O-])c1cc([SiH2]CS)ccc1F + water (O)", "type": "nitration of the aromatic ring with nitric acid", "heat_of_reaction_kj_per_mol": -95.5}
{"reaction": "Fc1ccc([SiH2]CS)cc1 + chlorine (ClCl) → Fc1ccc([SiH2]CS)c(Cl)c1 + hydrogen chloride (Cl)", "type": "chlorination of the aromatic ring", "heat_of_reaction_kj_per_mol": -125.4}
{"reaction": "C#Cc1cccc(N(C)C)c1 + nitric acid (O[N+](=O)[O-]) → C#Cc1cc(N(C)C)cc([N+](=O)[O-])c1 + water (O)", "type": "nitration of the aromatic ring with nitric acid", "heat_of_reaction_kj_per_mol": -129.2}
{"reaction": "C#Cc1cccc(N(C)C)c1 + chlorine (ClCl) → C#Cc1cc(Cl)cc(N(C)C)c1 + hydrogen chloride (Cl)", "type": "chlorination of the aromatic ring", "heat_of_reaction_kj_per_mol": -123.9}
{"reaction": "C#Cc1cccc(N(C)C)c1 + chlorine (ClCl) → C#Cc1cccc(N(C)CCl)c1 + hydrogen chloride (Cl)", "type": "chlorination of a saturated carbon", "heat_of_reaction_kj_per_mol": -138.1}
{"reaction": "C#Cc1cccc(N(C)C)c1 + chlorine (ClCl) → C#Cc1cccc(N(C)C)c1Cl + hydrogen chloride (Cl)", "type": "chlorination of the aromatic ring", "heat_of_reaction_kj_per_mol": -108.7}
{"reaction": "C=C=CCF + methane (C) → C=C=CC + fluoromethane (CF)", "type": "exchange of groups with methane", "heat_of_reaction_kj_per_mol": 18.7}
{"reaction": "C=C=CCF + methane (C) → allene (C=C=C) + CCF", "type": "exchange of groups with methane", "heat_of_reaction_kj_per_mol": 8.6}
{"reaction": "C=C=CCF + hydrogen bromide (Br) → C=C(Br)CCF", "type": "addition of hydrogen bromide to the C=C bond", "heat_of_reaction_kj_per_mol": -117.7}
{"reaction": "C=C=CCF + hydrogen bromide (Br) → C=CC(Br)CF", "type": "addition of hydrogen bromide to the C=C bond", "heat_of_reaction_kj_per_mol": -114.7}
{"reaction": "COC(=O)C#CCB(O)O + hydrogen ([H][H]) → COC(=O)C=CCB(O)O", "type": "hydrogenation of the C#C bond to C=C", "heat_of_reaction_kj_per_mol": -192.9}
{"reaction": "COC(=O)C#CCB(O)O + methane (C) → methoxycarbonylacetylene (C#CC(=O)OC) + CCB(O)O", "type": "exchange of groups with methane", "heat_of_reaction_kj_per_mol": 51.9}
{"reaction": "COC(=O)C#CCB(O)O + chlorine (ClCl) → COC(=O)C#CC(Cl)B(O)O + hydrogen chloride (Cl)", "type": "chlorination of a saturated carbon", "heat_of_reaction_kj_per_mol": -93.3}
{"reaction": "COC(=O)C#CCB(O)O + methane (C) → CC#CCB(O)O + methyl formate (COC=O)", "type": "exchange of groups with methane", "heat_of_reaction_kj_per_mol": 14.5}